Bond lengths and angles, computed (isolated molecules, atoms numbered as in the SMILES, hydrogens last)

c1snc2c1[C@@H]1CCCC[C@H]21:

| bond | length (Å) |
| --- | --- |
| C1:S2 | 1.727 |
| S2:N3 | 1.665 |
| N3:C4 | 1.311 |
| C4:C5 | 1.403 |
| C5-C6 | 1.527 |
| C6-C7 | 1.519 |
| C7-C8 | 1.530 |
| C8-C9 | 1.550 |
| C9-C10 | 1.530 |
| C10-C11 | 1.519 |
| C5:C1 | 1.364 |
| C11-C6 | 1.592 |
| C11-C4 | 1.521 |

| angle | value (degrees) |
| --- | --- |
| S2-C1-C5 | 106.2 |
| C1-S2-N3 | 97.5 |
| S2-N3-C4 | 105.2 |
| N3-C4-C5 | 120.0 |
| N3-C4-C11 | 145.4 |
| C5-C4-C11 | 94.5 |
| C4-C5-C6 | 92.6 |
| C4-C5-C1 | 111.0 |
| C6-C5-C1 | 156.4 |
| C5-C6-C7 | 118.1 |
| C5-C6-C11 | 87.1 |
| C7-C6-C11 | 112.0 |
| C6-C7-C8 | 109.5 |
| C7-C8-C9 | 112.7 |

c1snc2c1CCC2:

| bond | length (Å) |
| --- | --- |
| C1:S2 | 1.712 |
| S2:N3 | 1.654 |
| N3:C4 | 1.313 |
| C4:C5 | 1.418 |
| C5-C6 | 1.501 |
| C6-C7 | 1.549 |
| C7-C8 | 1.545 |
| C5:C1 | 1.365 |
| C8-C4 | 1.500 |

| angle | value (degrees) |
| --- | --- |
| S2-C1-C5 | 108.1 |
| C1-S2-N3 | 96.2 |
| S2-N3-C4 | 107.6 |
| N3-C4-C5 | 118.0 |
| N3-C4-C8 | 131.0 |
| C5-C4-C8 | 111.0 |
| C4-C5-C6 | 110.3 |
| C4-C5-C1 | 110.2 |
| C6-C5-C1 | 139.5 |
| C5-C6-C7 | 101.9 |
| C6-C7-C8 | 106.4 |
| C7-C8-C4 | 101.7 |

c1snc2c1CCCCN2:

| bond | length (Å) |
| --- | --- |
| C1:S2 | 1.700 |
| S2:N3 | 1.648 |
| N3:C4 | 1.319 |
| C4:C5 | 1.431 |
| C5-C6 | 1.497 |
| C6-C7 | 1.528 |
| C7-C8 | 1.524 |
| C8-C9 | 1.520 |
| C9-N10 | 1.466 |
| C5:C1 | 1.367 |
| N10-C4 | 1.392 |

| angle | value (degrees) |
| --- | --- |
| S2-C1-C5 | 110.1 |
| C1-S2-N3 | 95.0 |
| S2-N3-C4 | 109.2 |
| N3-C4-C5 | 116.8 |
| N3-C4-N10 | 119.7 |
| C5-C4-N10 | 123.5 |
| C4-C5-C6 | 125.2 |
| C4-C5-C1 | 108.9 |
| C6-C5-C1 | 125.8 |
| C5-C6-C7 | 114.6 |
| C6-C7-C8 | 113.9 |
| C7-C8-C9 | 115.2 |
| C8-C9-N10 | 114.0 |
| C9-N10-C4 | 117.1 |

c1snc2c1CCCSCS2:

| bond | length (Å) |
| --- | --- |
| C1:S2 | 1.698 |
| S2:N3 | 1.641 |
| N3:C4 | 1.321 |
| C4:C5 | 1.427 |
| C5-C6 | 1.500 |
| C6-C7 | 1.532 |
| C7-C8 | 1.526 |
| C8-S9 | 1.816 |
| S9-C10 | 1.798 |
| C10-S11 | 1.819 |
| C5:C1 | 1.371 |
| S11-C4 | 1.761 |

| angle | value (degrees) |
| --- | --- |
| S2-C1-C5 | 109.7 |
| C1-S2-N3 | 95.6 |
| S2-N3-C4 | 108.7 |
| N3-C4-C5 | 117.2 |
| N3-C4-S11 | 119.8 |
| C5-C4-S11 | 123.0 |
| C4-C5-C6 | 125.6 |
| C4-C5-C1 | 108.8 |
| C6-C5-C1 | 125.6 |
| C5-C6-C7 | 115.3 |
| C6-C7-C8 | 116.0 |
| C7-C8-S9 | 114.3 |
| C8-S9-C10 | 102.2 |
| S9-C10-S11 | 116.6 |